One bond to hydrogen stretched or pressed: calculated positions (Å) and forces (eV/Å, ±0.009); atoms in the order of the SMILES, hydrogens last

molecule,bond,relaxed length (Å),length (Å),"force on H, away from its neighbour (eV/Å)",energy above the relaxed shape (eV)
COC(=O)CN(C)C(=O)C[C@@H]1CO1,C10–H23,1.09,0.95,6.32,0.36
N[C@@H]([SiH3])C(=O)NCS,C7–H17,1.08,1.19,-2.70,0.16
NC(=O)C1=C[C@@H]([C@@H]2CO2)C1,C7–H15,1.09,1.31,-3.95,0.53
C=C(CO/C=C/c1ccncc1)CC(C)=O,C9–H24,1.08,0.96,6.59,0.38
Cc1ccc([C@@H]2CC[C@@H](C(N)=O)C2=O)cc1,C9–H27,1.09,1.01,3.60,0.14
[N-]=[N+]=Cc1ccc(CN)cc1,N9–H18,1.01,1.11,-3.22,0.18
O=C(O)C/C(CCl)=N/O,C4–H12,1.09,1.00,3.70,0.15

## COC(=O)CN(C)C(=O)C[C@@H]1CO1

{"atoms": ["C", "O", "C", "O", "C", "N", "C", "C", "O", "C", "C", "C", "O", "H", "H", "H", "H", "H", "H", "H", "H", "H", "H", "H", "H", "H"],
 "positions": [[0.29, -4.08, 1.25], [1.12, -3.14, 0.54], [0.46, -2.08, 0.06], [-0.72, -1.9, 0.17], [1.41, -1.14, -0.66], [0.76, 0.07, -1.07], [-0.04, 0.01, -2.28], [0.54, 0.99, -0.08], [1.05, 0.86, 1.03], [-0.35, 2.17, -0.41], [-0.46, 3.1, 0.76], [-1.58, 3.0, 1.68], [-1.54, 4.03, 0.68], [0.97, -4.86, 1.59], [-0.46, -4.49, 0.58], [-0.19, -3.59, 2.09], [1.81, -1.66, -1.54], [2.24, -0.92, 0.01], [0.54, -0.48, -3.06], [-0.28, 1.01, -2.63], [-0.96, -0.55, -2.12], [0.06, 2.7, -1.27], [-1.22, 1.86, -0.65], [0.47, 3.52, 1.13], [-1.46, 3.35, 2.7], [-2.33, 2.24, 1.52]],
 "forces": [[0.03, 0.0, 0.02], [0.0, 0.0, -0.01], [-0.02, 0.0, 0.01], [0.01, 0.0, 0.0], [0.0, 0.0, -0.03], [-0.01, -0.01, 0.01], [0.01, -0.03, 0.02], [0.09, 0.06, 0.02], [0.01, -0.03, 0.01], [5.49, 1.93, 1.5], [0.13, 0.03, 0.03], [0.02, 0.0, -0.02], [-0.02, 0.01, -0.02], [-0.01, 0.01, 0.0], [-0.02, 0.0, -0.02], [0.0, 0.0, 0.01], [0.0, 0.0, 0.01], [0.01, 0.01, 0.01], [-0.02, 0.01, 0.01], [-0.01, 0.02, -0.01], [0.01, 0.0, 0.0], [0.1, 0.03, 0.04], [-5.77, -2.02, -1.61], [-0.02, 0.0, 0.02], [0.0, -0.01, 0.0], [-0.01, 0.0, 0.01]]}

## N[C@@H]([SiH3])C(=O)NCS

{"atoms": ["N", "C", "Si", "C", "O", "N", "C", "S", "H", "H", "H", "H", "H", "H", "H", "H", "H", "H"],
 "positions": [[0.4, -0.81, -1.88], [-0.72, -0.61, -0.97], [-0.93, -2.11, 0.17], [-0.51, 0.58, -0.06], [-1.41, 0.99, 0.66], [0.72, 1.13, -0.08], [1.08, 2.12, 0.89], [1.39, 1.46, 2.56], [0.43, -1.76, -2.24], [0.33, -0.2, -2.68], [-1.68, -0.45, -1.46], [0.1, -2.08, 1.23], [-0.74, -3.32, -0.67], [-2.28, -2.13, 0.76], [1.43, 0.59, -0.56], [0.29, 2.85, 0.95], [2.09, 2.65, 0.56], [0.1, 1.16, 2.8]],
 "forces": [[0.01, -0.01, -0.05], [0.0, -0.01, 0.0], [0.01, 0.0, -0.01], [-0.02, 0.01, 0.01], [-0.02, 0.01, 0.01], [0.13, 0.05, 0.0], [2.11, 1.06, -0.67], [0.05, 0.03, -0.05], [0.0, 0.02, 0.01], [0.0, -0.02, 0.03], [0.01, 0.0, 0.0], [0.0, 0.0, -0.01], [-0.01, 0.0, 0.01], [-0.01, 0.0, 0.01], [-0.01, 0.0, 0.0], [0.07, 0.05, -0.02], [-2.3, -1.2, 0.74], [-0.02, 0.0, -0.01]]}

## NC(=O)C1=C[C@@H]([C@@H]2CO2)C1

{"atoms": ["N", "C", "O", "C", "C", "C", "C", "C", "O", "C", "H", "H", "H", "H", "H", "H", "H", "H", "H"],
 "positions": [[0.18, 1.85, -2.6], [-0.26, 0.59, -2.35], [-0.97, -0.03, -3.13], [0.16, 0.0, -1.06], [0.87, 0.41, 0.0], [0.71, -0.9, 0.74], [-0.02, -0.85, 2.04], [-0.94, 0.23, 2.38], [0.38, 0.17, 2.96], [-0.13, -1.37, -0.5], [0.9, 2.26, -2.03], [0.01, 2.24, -3.51], [1.37, 1.33, 0.27], [1.65, -1.45, 0.86], [-0.22, -2.01, 2.61], [-1.75, 0.05, 3.08], [-1.08, 1.04, 1.68], [-1.18, -1.57, -0.28], [0.29, -2.2, -1.06]],
 "forces": [[0.01, 0.01, 0.02], [0.01, -0.01, -0.01], [0.0, 0.01, 0.0], [0.02, 0.0, 0.02], [-0.03, 0.06, 0.01], [-0.02, -0.2, 0.07], [-0.48, -2.96, 1.74], [-0.08, -0.13, 0.06], [-0.01, -0.24, -0.15], [0.01, -0.02, 0.02], [-0.01, -0.01, -0.01], [0.0, 0.0, -0.01], [0.0, -0.01, 0.0], [0.01, -0.01, 0.0], [0.6, 3.49, -1.76], [0.0, 0.0, 0.0], [0.0, 0.01, -0.02], [-0.01, 0.0, 0.01], [0.0, 0.0, 0.01]]}

## C=C(CO/C=C/c1ccncc1)CC(C)=O

{"atoms": ["C", "C", "C", "O", "C", "C", "C", "C", "C", "N", "C", "C", "C", "C", "C", "O", "H", "H", "H", "H", "H", "H", "H", "H", "H", "H", "H", "H", "H", "H", "H"],
 "positions": [[-2.52, -0.66, 0.8], [-1.85, -1.4, -0.07], [-1.5, -0.93, -1.46], [-1.85, 0.41, -1.72], [-0.98, 1.37, -1.31], [0.13, 1.2, -0.58], [1.01, 2.3, -0.2], [1.02, 3.55, -0.82], [1.89, 4.53, -0.37], [2.76, 4.37, 0.63], [2.76, 3.17, 1.22], [1.92, 2.12, 0.84], [-1.41, -2.8, 0.25], [0.08, -2.95, 0.49], [0.56, -4.32, 0.87], [0.85, -2.01, 0.4], [-2.77, -1.04, 1.78], [-2.81, 0.35, 0.56], [-2.06, -1.52, -2.18], [-0.43, -1.09, -1.65], [-1.31, 2.34, -1.64], [0.39, 0.22, -0.2], [0.38, 3.76, -1.66], [1.9, 5.39, -0.79], [3.46, 3.03, 2.03], [1.98, 1.17, 1.36], [-1.67, -3.49, -0.57], [-1.93, -3.18, 1.13], [0.22, -5.06, 0.14], [0.13, -4.6, 1.84], [1.64, -4.34, 0.93]],
 "forces": [[-0.02, 0.0, 0.03], [0.01, 0.0, -0.01], [0.01, 0.01, 0.01], [-0.01, 0.0, 0.0], [0.03, 0.03, 0.01], [-0.02, -0.02, 0.01], [-0.03, 0.01, -0.04], [0.01, -0.13, 0.1], [-0.17, -5.72, 2.69], [0.08, -0.13, 0.17], [0.02, 0.06, -0.01], [-0.01, 0.01, -0.02], [0.0, -0.01, 0.01], [0.01, 0.02, -0.01], [-0.01, 0.0, 0.0], [-0.02, -0.03, 0.0], [0.01, 0.01, -0.02], [0.0, -0.01, 0.0], [0.0, -0.01, -0.01], [0.0, 0.0, 0.0], [0.0, -0.02, 0.0], [0.0, 0.02, -0.01], [0.0, 0.01, -0.01], [0.08, 5.92, -2.9], [0.01, -0.01, 0.01], [0.0, -0.02, 0.0], [0.0, 0.0, 0.01], [0.0, 0.0, -0.01], [0.01, 0.01, 0.0], [0.0, 0.0, 0.0], [0.0, -0.01, 0.0]]}

## Cc1ccc([C@@H]2CC[C@@H](C(N)=O)C2=O)cc1

{"atoms": ["C", "C", "C", "C", "C", "C", "C", "C", "C", "C", "N", "O", "C", "O", "C", "C", "H", "H", "H", "H", "H", "H", "H", "H", "H", "H", "H", "H", "H", "H", "H"],
 "positions": [[-4.16, 2.73, -1.07], [-2.93, 2.0, -0.6], [-2.61, 1.91, 0.75], [-1.46, 1.25, 1.17], [-0.6, 0.66, 0.25], [0.65, -0.03, 0.7], [1.98, 0.64, 0.32], [3.02, -0.47, 0.49], [2.32, -1.71, -0.05], [2.82, -3.03, 0.53], [2.07, -4.11, 0.19], [3.83, -3.09, 1.2], [0.83, -1.45, 0.18], [-0.06, -2.24, -0.04], [-0.92, 0.75, -1.1], [-2.06, 1.41, -1.52], [-4.77, 2.09, -1.71], [-4.77, 3.05, -0.23], [-3.9, 3.61, -1.65], [-3.27, 2.36, 1.48], [-1.24, 1.19, 2.23], [0.63, -0.14, 1.79], [2.19, 1.52, 0.93], [1.93, 0.96, -0.72], [3.25, -0.63, 1.55], [3.96, -0.27, -0.01], [2.42, -1.77, -1.05], [2.3, -4.98, 0.65], [1.12, -3.96, -0.12], [-0.27, 0.29, -1.84], [-2.3, 1.46, -2.58]],
 "forces": [[0.02, 0.0, -0.02], [-0.02, 0.02, 0.01], [0.01, -0.01, -0.01], [-0.01, 0.01, -0.02], [0.0, -0.01, 0.0], [-0.01, 0.0, 0.0], [-0.02, 0.03, 0.01], [0.01, -0.02, 0.11], [-0.39, 0.18, 3.37], [-0.03, 0.01, 0.09], [0.01, 0.01, -0.01], [0.01, -0.02, -0.01], [0.0, 0.02, 0.1], [-0.01, -0.01, -0.02], [0.02, 0.0, 0.01], [-0.02, 0.01, -0.04], [0.0, -0.01, 0.0], [0.0, 0.0, 0.01], [0.0, -0.01, 0.01], [-0.01, 0.0, 0.01], [0.01, 0.0, 0.02], [0.0, 0.0, 0.0], [0.0, -0.02, -0.01], [0.0, 0.0, -0.01], [0.0, 0.02, -0.02], [0.0, 0.0, -0.02], [0.41, -0.22, -3.57], [0.0, 0.0, -0.01], [0.01, 0.0, 0.01], [0.0, 0.0, -0.01], [0.01, 0.0, 0.02]]}

## [N-]=[N+]=Cc1ccc(CN)cc1

{"atoms": ["N", "N", "C", "C", "C", "C", "C", "C", "N", "C", "C", "H", "H", "H", "H", "H", "H", "H", "H", "H"],
 "positions": [[4.03, 2.07, 1.81], [2.9, 2.01, 1.93], [1.61, 1.89, 2.01], [0.9, 0.98, 1.13], [-0.49, 0.88, 1.23], [-1.21, 0.02, 0.42], [-0.55, -0.77, -0.53], [-1.33, -1.72, -1.4], [-2.49, -1.05, -1.99], [0.83, -0.67, -0.63], [1.55, 0.18, 0.19], [1.13, 2.5, 2.75], [-1.02, 1.49, 1.96], [-2.28, -0.03, 0.49], [-0.65, -2.16, -2.13], [-1.71, -2.55, -0.79], [-2.18, -0.33, -2.62], [-3.08, -1.77, -2.6], [1.35, -1.28, -1.36], [2.63, 0.24, 0.08]],
 "forces": [[0.07, 0.01, 0.0], [-0.08, -0.01, 0.0], [0.01, 0.0, -0.01], [-0.01, 0.0, 0.01], [-0.01, 0.0, 0.01], [0.03, 0.01, 0.0], [-0.01, 0.02, -0.02], [0.02, -0.13, -0.09], [-1.78, -1.96, -1.45], [-0.02, -0.01, -0.01], [0.03, -0.01, -0.02], [0.0, 0.01, 0.01], [0.0, 0.01, 0.0], [-0.02, 0.0, 0.01], [0.0, 0.01, 0.02], [0.0, 0.01, 0.0], [-0.02, -0.04, -0.13], [1.81, 2.09, 1.65], [0.0, 0.0, 0.01], [-0.01, 0.0, 0.0]]}

## O=C(O)C/C(CCl)=N/O

{"atoms": ["O", "C", "O", "C", "C", "C", "Cl", "N", "O", "H", "H", "H", "H", "H", "H"],
 "positions": [[0.88, 1.95, 0.18], [0.04, 1.68, -0.64], [-0.32, 2.51, -1.63], [-0.77, 0.41, -0.68], [-0.28, -0.61, 0.3], [1.14, -1.09, 0.27], [1.75, -1.24, -1.4], [-1.14, -1.01, 1.16], [-0.61, -1.95, 2.04], [0.22, 3.31, -1.52], [-0.73, 0.02, -1.7], [-1.72, 0.63, -0.48], [1.78, -0.38, 0.78], [1.22, -2.07, 0.73], [-1.37, -2.17, 2.58]],
 "forces": [[-0.03, -0.01, -0.02], [0.12, 0.03, 0.0], [-0.01, -0.01, 0.01], [3.3, -0.8, -0.72], [0.05, -0.04, 0.01], [0.01, 0.0, 0.01], [0.0, 0.0, 0.01], [0.02, 0.03, -0.06], [0.01, 0.01, -0.01], [0.0, -0.01, 0.0], [0.07, -0.01, -0.01], [-3.53, 0.82, 0.76], [-0.01, -0.01, 0.0], [0.0, 0.0, 0.0], [-0.01, 0.0, 0.02]]}